Proton affinities, computed (gas phase, 298.15 K, ±0.5 kcal/mol)

NC(=O)c1ccncc1C=O:

ion formed             atom  proton affinity (kcal/mol)
NC(=O)c1cc[nH+]cc1C=O  N     214.5
NC(=[OH+])c1ccncc1C=O  O     213.2

CC(C)(C)C[SiH2]OC(F)(F)F:

ion formed                    atom  proton affinity (kcal/mol)
CC(C)(C)C[SiH2][OH+]C(F)(F)F  O     172.0